## Acidities of CC(=O)c1cncs1, calculated (gas phase, 298.15 K, ±0.5 kcal/mol)

ion formed	atom	deprotonation enthalpy (kcal/mol)
[CH2-]C(=O)c1cncs1	C	356.3